Tautomers, calculated (gas phase, 298.15 K, from a machine-learned potential, ±0.6 kcal/mol)

tautomer A: tautomer B; ΔH (A to B) (kcal/mol); ΔG (A to B) (kcal/mol)
CC(=O)Nc1cccc(NCF)c1: CC(O)=Nc1cccc(NCF)c1; 10.2; 10.6
CC(=O)Nc1cccc(NCF)c1: C=C(O)Nc1cccc(NCF)c1; 24.5; 25.0
CSCC(=O)Cc1ccccc1: CSC=C(O)Cc1ccccc1; 6.2; 6.3
CSCC(=O)Cc1ccccc1: CSCC(O)=Cc1ccccc1; 5.9; 6.5
CC(=O)CC(C)CC(F)(F)F: C=C(O)CC(C)CC(F)(F)F; 11.5; 11.7
CC(=O)CC(C)CC(F)(F)F: CC(O)=CC(C)CC(F)(F)F; 10.6; 10.6
CN(C)COC(=O)C(O)Br: CN(C)COC(O)C(=O)Br; 12.4; 12.0
CN(C)COC(=O)C(O)Br: CN(C)COC(O)=C(O)Br; 30.8; 31.2
O=CC1COC(=O)C1c1ccc(C(F)(F)F)cc1: OC=C1COC(O)=C1c1ccc(C(F)(F)F)cc1; 21.6; 21.0
O=CC1COC(=O)C1c1ccc(C(F)(F)F)cc1: O=CC1COC(O)=C1c1ccc(C(F)(F)F)cc1; 16.4; 16.1
O=CC1COC(=O)C1c1ccc(C(F)(F)F)cc1: O=C1OCC(=CO)C1c1ccc(C(F)(F)F)cc1; 6.7; 7.0
CN(C)CNC(=O)C(N)S(C)(=O)=O: CN(C)CNC(O)=C(N)S(C)(=O)=O; 15.7; 16.1
CN(C)CNC(=O)C(N)S(C)(=O)=O: CN(C)CNC(O)C(=N)S(C)(=O)=O; 29.7; 30.6
CN(C)CNC(=O)C(N)S(C)(=O)=O: CN(C)CN=C(O)C(N)S(C)(=O)=O; 12.2; 12.5